Vibrations, computed (isolated molecules, harmonic)

**CSc1ccc([N+](=O)[O-])nn1, C5H5N3O2S**

Vibrational wavenumbers, cm⁻¹: 24, 74, 92, 150, 179, 247, 270, 316, 386, 398, 487, 518, 545, 639, 714, 738, 772, 783, 860, 864, 984, 995, 1007, 1044, 1081, 1164, 1190, 1196, 1342, 1363, 1378, 1434, 1465, 1479, 1577, 1606, 1636, 3067, 3167, 3174, 3206, 3247
Zero-point energy: 280.2 kJ/mol
Entropy at 298.15 K (vibrations below 60 cm^-1 counted as 60): 418.3 J/(mol K)
Rotational constants (GHz): 3.110, 0.497, 0.430

**CO[C@H]1CC[C@H](CC(=O)O)C1, C8H14O3**

Vibrational wavenumbers, cm⁻¹: 23, 39, 62, 96, 109, 174, 227, 270, 315, 328, 401, 433, 471, 526, 611, 658, 660, 739, 794, 832, 883, 890, 909, 941, 964, 1004, 1010, 1098, 1107, 1131, 1142, 1157, 1185, 1192, 1204, 1234, 1243, 1267, 1292, 1304, 1315, 1333, 1346, 1356, 1392, 1395, 1434, 1463, 1476, 1485, 1486, 1506, 1512, 1519, 1815, 2998, 3005, 3022, 3031, 3039, 3061, 3063, 3074, 3083, 3097, 3126, 3127, 3137, 3772
Zero-point energy: 570.6 kJ/mol
Entropy at 298.15 K (vibrations below 60 cm^-1 counted as 60): 447.5 J/(mol K)
Rotational constants (GHz): 1.885, 0.637, 0.510